## Acidities (calculated, gas phase, 298.15 K, ±0.5 kcal/mol)

### CC(=O)C(NC(=O)c1ccccc1)C(=O)O

| ion formed | atom | deprotonation enthalpy (kcal/mol) |
| --- | --- | --- |
| CC(=O)C(NC(=O)c1ccccc1)C(=O)[O-] | O | 325.4 |
| CC(=O)[C-](NC(=O)c1ccccc1)C(=O)O | C | 326.8 |
| CC(=O)C([N-]C(=O)c1ccccc1)C(=O)O | N | 334.0 |

### CCCN(C)C(=O)COC(C)=O

| ion formed | atom | deprotonation enthalpy (kcal/mol) |
| --- | --- | --- |
| [CH2-]C(=O)OCC(=O)N(C)CCC | C | 361.3 |
| CCCN(C)C(=O)[CH-]OC(C)=O | C | 369.7 |

### CS(=O)(=O)CC(=O)CF

| ion formed | atom | deprotonation enthalpy (kcal/mol) |
| --- | --- | --- |
| CS(=O)(=O)[CH-]C(=O)CF | C | 335.1 |
| CS(=O)(=O)CC(=O)[CH-]F | C | 345.7 |
| [CH2-]S(=O)(=O)CC(=O)CF | C | 355.2 |

### Cc1nnc(N)nc1N

| ion formed | atom | deprotonation enthalpy (kcal/mol) |
| --- | --- | --- |
| Cc1nnc(N)nc1[NH-] | N | 346.0 |
| Cc1nnc([NH-])nc1N | N | 359.6 |